## Computed electron affinities of radicals (isolated molecules, 298.15 K, machine-learned potential, ±2 kJ/mol)

radical: anion, electron affinity (kJ/mol)
CC(=O)[CH]C1CCC(C2CCC2)C1: CC(=O)[CH-]C1CCC(C2CCC2)C1, 168.9
[CH2]C(=O)CC1CCC(C2CCC2)C1: [CH2-]C(=O)CC1CCC(C2CCC2)C1, 184.2
[CH2]S(=O)(=O)C1CCOC1=O: [CH2-]S(=O)(=O)C1CCOC1=O, 254.6
CS(=O)(=O)[C]1CCOC1=O: CS(=O)(=O)[C-]1CCOC1=O, 290.5